Calculated enthalpies of isomers (isolated molecules, 298.15 K)

**C8H11F3O3 (±3 kJ/mol)**

isomer: enthalpy above the lowest of these (kJ/mol)
- O=C(O)[C@H]1CCC[C@H](OC(F)(F)F)C1: 0
- CC(C)C(=O)CCC(=O)OC(F)(F)F: 50
- CC(C)(C)C(=O)CC(=O)OC(F)(F)F: 61
- COC(=O)[C@H]1CCC[C@@H]1OC(F)(F)F: 67
- O=C[C@H]1COCCC[C@@H]1OC(F)(F)F: 165

**C9H10O2S (±2 kJ/mol)**

- CC(=O)O/C=C\Cc1cccs1: 0
- O[C@H](/C=C\S)Oc1ccccc1: 39
- CS[C@H](C=O)/C=C/c1ccco1: 98
- O[C@H](/C=C/c1cccs1)[C@@H]1CO1: 144
- C=CO[C@H](S)/C=C/c1ccco1: 164

**C16H24N2 (±1.2 kJ/mol)**

- CC(C)[C@H]1C[C@H]2CCCCC[C@H]2c2cnncc21: 0
- CC(C)[C@H]1C[C@@H]2CCCCC[C@@H]2c2cnncc21: 2
- CC(C)[C@H]1C[C@H]2CCCCC[C@@H]2c2cnncc21: 5
- CC(C)[C@H]1C[C@@H]2CCCCC[C@H]2c2cnncc21: 5

**C9H14Cl2N3O3P (±1.2 kJ/mol)**

- COC(=O)[C@](C)(CN)C[P@@](CCl)c1nc(Cl)no1: 0
- COC(=O)[C@](C)(CN)C[P@](CCl)c1nc(Cl)no1: 4